# Electron affinities of radicals, computed (isolated molecules, 298.15 K, from a machine-learned potential, ±0.6 kcal/mol)

radical: anion, electron affinity (kcal/mol)
- O=C(O)[C](F)Nc1ccc(Cl)cc1: O=C(O)[C-](F)Nc1ccc(Cl)cc1, 45.5
- O=C(O)C(F)[N]c1ccc(Cl)cc1: O=C(O)C(F)[N-]c1ccc(Cl)cc1, 73.9
- O=C(O)[C](F)Nc1ccccc1: O=C(O)[C-](F)Nc1ccccc1, 39.9
- O=C(O)C(F)[N]c1ccccc1: O=C(O)C(F)[N-]c1ccccc1, 69.8